Calculated vibrations (gas phase, harmonic):

O=C(OB(O)c1cccnc1)Oc1ccc([N+](=O)[O-])cc1, C12H9BN2O6:

Frequencies (harmonic, cm-1): 19, 22, 35, 49, 59, 72, 82, 104, 143, 173, 209, 227, 268, 302, 344, 384, 391, 411, 418, 424, 464, 506, 531, 587, 632, 636, 661, 682, 695, 725, 745, 767, 773, 782, 814, 824, 835, 846, 873, 886, 968, 969, 983, 992, 994, 1018, 1033, 1046, 1056, 1074, 1117, 1133, 1135, 1159, 1185, 1217, 1248, 1265, 1310, 1317, 1343, 1359, 1370, 1388, 1422, 1448, 1460, 1517, 1534, 1592, 1611, 1642, 1646, 1667, 1789, 3173, 3177, 3189, 3210, 3217, 3228, 3240, 3241, 3709
Zero-point energy: 5.752 eV
Entropy at 298.15 K (vibrations below 60 cm^-1 counted as 60): 573.9 J/(mol K)
Rotational constants (GHz): 1.333, 0.094, 0.090

O=C(OC#Cc1cc2n[nH]nc2cn1)n1cnc2c(F)nnnc21, C12H4FN9O2:

Frequencies (harmonic, cm-1): 4, 20, 22, 43, 71, 76, 99, 140, 184, 212, 226, 241, 248, 295, 323, 361, 376, 380, 406, 414, 461, 482, 507, 532, 580, 607, 622, 650, 656, 661, 676, 685, 719, 732, 751, 753, 795, 811, 820, 851, 884, 919, 922, 931, 945, 991, 1002, 1043, 1052, 1133, 1152, 1180, 1216, 1223, 1250, 1274, 1285, 1301, 1310, 1336, 1384, 1409, 1413, 1447, 1472, 1490, 1520, 1542, 1583, 1594, 1649, 1657, 1854, 2366, 3185, 3223, 3270, 3647
Zero-point energy: 4.683 eV
Entropy at 298.15 K (vibrations below 60 cm^-1 counted as 60): 576.0 J/(mol K)
Rotational constants (GHz): 0.983, 0.072, 0.067

O=C(O/C(=N/c1nc[nH]n1)c1nsc(Cl)c1S)[C@H]1CCNCCN1, C12H14ClN7O2S2:

Frequencies (harmonic, cm-1): 18, 27, 35, 42, 44, 63, 77, 101, 113, 120, 144, 155, 172, 181, 198, 221, 244, 264, 285, 294, 316, 322, 363, 374, 400, 427, 443, 472, 503, 522, 526, 540, 552, 566, 601, 628, 672, 678, 720, 738, 760, 764, 788, 794, 824, 833, 852, 867, 868, 910, 924, 964, 981, 994, 1001, 1014, 1020, 1047, 1070, 1076, 1090, 1110, 1112, 1179, 1186, 1194, 1218, 1226, 1251, 1269, 1288, 1301, 1309, 1334, 1348, 1364, 1375, 1392, 1392, 1413, 1416, 1421, 1475, 1486, 1487, 1498, 1504, 1513, 1517, 1529, 1534, 1551, 1744, 1786, 2679, 2956, 2991, 3032, 3037, 3065, 3076, 3082, 3090, 3124, 3269, 3547, 3553, 3677
Zero-point energy: 7.594 eV
Entropy at 298.15 K (vibrations below 60 cm^-1 counted as 60): 658.9 J/(mol K)
Rotational constants (GHz): 0.292, 0.148, 0.119

O=C(OC(=O)n1ncnc1[N+](=O)[O-])c1ccc2ccccc2c1, C14H8N4O5:

Frequencies (harmonic, cm-1): 16, 20, 27, 45, 73, 82, 99, 132, 154, 182, 183, 210, 224, 244, 300, 344, 369, 397, 439, 457, 467, 478, 489, 520, 554, 605, 623, 636, 665, 712, 724, 744, 754, 765, 772, 783, 785, 838, 841, 877, 885, 890, 915, 932, 953, 964, 979, 995, 1004, 1016, 1040, 1094, 1136, 1151, 1164, 1174, 1182, 1208, 1243, 1284, 1295, 1304, 1333, 1375, 1387, 1398, 1423, 1428, 1474, 1494, 1505, 1550, 1585, 1616, 1624, 1644, 1678, 1826, 1912, 3179, 3183, 3186, 3197, 3209, 3212, 3216, 3285
Zero-point energy: 5.787 eV
Entropy at 298.15 K (vibrations below 60 cm^-1 counted as 60): 579.0 J/(mol K)
Rotational constants (GHz): 0.568, 0.155, 0.131

O=C(O[C@H](CCc1ccccc1)c1cnncn1)c1cscn1, C16H14N4O2S:

Frequencies (harmonic, cm-1): 7, 36, 39, 41, 53, 71, 75, 80, 103, 169, 179, 188, 214, 242, 296, 305, 313, 359, 368, 409, 421, 477, 483, 497, 540, 559, 561, 628, 629, 639, 659, 704, 709, 749, 761, 773, 790, 797, 810, 846, 850, 857, 875, 884, 900, 907, 939, 947, 962, 985, 993, 1000, 1001, 1018, 1031, 1035, 1052, 1069, 1092, 1108, 1131, 1137, 1171, 1188, 1201, 1229, 1233, 1238, 1258, 1295, 1308, 1322, 1332, 1343, 1358, 1364, 1376, 1393, 1402, 1463, 1476, 1485, 1488, 1492, 1533, 1544, 1570, 1598, 1631, 1654, 1778, 3035, 3062, 3077, 3080, 3120, 3167, 3169, 3182, 3192, 3203, 3206, 3216, 3231, 3268
Zero-point energy: 7.642 eV
Entropy at 298.15 K (vibrations below 60 cm^-1 counted as 60): 606.1 J/(mol K)
Rotational constants (GHz): 0.434, 0.172, 0.158

O=C(O[C@H](Cc1ccncc1)c1nnco1)c1ccccc1, C16H13N3O3:

Frequencies (harmonic, cm-1): 21, 27, 31, 37, 45, 65, 78, 99, 143, 160, 189, 225, 270, 308, 319, 356, 386, 410, 418, 443, 457, 515, 551, 616, 624, 658, 668, 678, 698, 717, 722, 753, 764, 819, 826, 856, 863, 868, 886, 894, 951, 961, 967, 984, 996, 1002, 1006, 1008, 1016, 1016, 1021, 1042, 1050, 1089, 1094, 1099, 1111, 1132, 1138, 1176, 1184, 1196, 1234, 1237, 1247, 1273, 1297, 1309, 1332, 1337, 1351, 1371, 1393, 1433, 1448, 1486, 1488, 1530, 1532, 1558, 1611, 1622, 1633, 1649, 1652, 1775, 3073, 3097, 3133, 3169, 3174, 3186, 3188, 3198, 3204, 3207, 3215, 3222, 3302
Zero-point energy: 7.307 eV
Entropy at 298.15 K (vibrations below 60 cm^-1 counted as 60): 580.4 J/(mol K)
Rotational constants (GHz): 0.504, 0.154, 0.127